Bonds broken and formed (calculated, isolated molecules, 298.15 K, bond dissociation enthalpies in kJ/mol, from a machine-learned potential, ±2 kJ/mol)

FC(F)(F)c1nncs1 + ammonia, N → NF + FC(F)c1nncs1: ΔH 244.7 kJ/mol
  broken: F-C in FC(F)(F)c1nncs1 521.6, N-H in ammonia, N 448.6
  formed: F-N in NF 291.8, C-H in FC(F)c1nncs1 433.7

C=Cc1cccc(NCOC)c1 + hydrogen chloride, Cl → chloromethane, CCl + C=Cc1cccc(NCO)c1: ΔH -9.6 kJ/mol
  broken: C-O in C=Cc1cccc(NCOC)c1 354.4, Cl-H in hydrogen chloride, Cl 431.1
  formed: C-Cl in chloromethane, CCl 349.7, O-H in C=Cc1cccc(NCO)c1 445.4